**Electron affinities of radicals, calculated (isolated molecules, 298.15 K, from a machine-learned potential, ±2 kJ/mol)**

radical: anion; electron affinity (kJ/mol)
[O]B(O)CCO[N+](=O)[O-]: O=[N+]([O-])OCCB([O-])O; 333
[O]CCCCO[N+](=O)[O-]: O=[N+]([O-])OCCCC[O-]; 226